Distorted molecules, calculated positions (Å) and forces (eV/Å, ±0.009). Atoms in the order of the SMILES, hydrogens last

## CC(=O)C/C=C(\C)C=O

Energy above the relaxed shape: 0.163 eV

atom x y z Fx Fy Fz
C1 -1.890 -1.546 2.219 -1.786 0.528 1.583
C2 -1.326 -0.280 1.631 -0.095 0.019 0.082
O3 -1.794 0.808 1.876 0.019 0.048 -0.021
C4 -0.122 -0.455 0.719 0.003 0.000 0.030
C5 0.260 0.795 -0.002 -0.009 -0.005 -0.001
C6 0.905 0.868 -1.175 -0.010 0.004 -0.001
C7 1.390 -0.276 -2.007 0.003 0.010 0.001
C8 1.167 2.222 -1.697 0.016 -0.011 -0.017
O9 1.742 2.441 -2.740 -0.003 0.001 0.006
H10 -1.105 -2.110 2.724 -0.059 0.020 0.052
H11 -2.766 -1.284 2.986 2.001 -0.599 -1.748
H12 -2.277 -2.178 1.420 -0.075 0.008 0.043
H13 -0.317 -1.281 0.035 0.002 -0.022 -0.020
H14 0.701 -0.794 1.359 -0.002 0.004 -0.004
H15 -0.028 1.719 0.487 -0.002 0.001 0.001
H16 1.118 -1.238 -1.582 -0.007 -0.014 0.007
H17 0.989 -0.204 -3.017 -0.002 0.001 0.002
H18 2.474 -0.232 -2.101 0.012 -0.003 -0.007
H19 0.799 3.049 -1.065 -0.008 0.009 0.011

## C=C/C(=C\C=O)C1CC1

Energy above the relaxed shape: 5.035 eV

atom x y z Fx Fy Fz
C1 -0.567 -0.074 2.534 -0.579 -2.585 -15.025
C2 -0.900 -0.752 1.214 0.435 2.797 4.101
C3 -0.403 -0.159 -0.109 -1.581 -2.037 5.126
C4 -0.688 -0.838 -1.161 -0.152 -1.052 -6.877
C5 -1.486 -2.119 -1.390 3.068 2.737 -2.026
O6 -1.573 -2.616 -2.485 -0.485 0.055 -0.423
C7 0.381 1.014 -0.029 -7.625 4.625 0.970
C8 1.335 1.436 -1.025 -0.831 3.318 -10.800
C9 1.705 1.021 0.179 10.107 1.275 9.110
H10 0.036 0.671 2.402 3.366 4.297 -0.018
H11 -0.873 -0.430 3.295 -3.841 -4.325 9.885
H12 -1.649 -1.597 1.205 1.151 1.030 0.041
H13 -0.235 -0.424 -2.184 -1.221 -1.007 2.077
H14 -1.715 -2.627 -0.556 -1.559 -1.986 3.144
H15 -0.263 1.962 0.429 1.634 -2.595 -0.979
H16 1.469 0.765 -1.968 -0.136 1.016 1.924
H17 1.398 2.549 -1.426 -0.273 -2.368 1.348
H18 2.227 1.964 0.921 -1.539 -3.127 -1.866
H19 2.252 0.095 0.268 0.060 -0.067 0.288